Heats of reaction, computed (gas phase, 298.15 K, machine-learned potential, ±3 kJ/mol)

reaction: type | reaction enthalpy (kJ/mol) | Gibbs energy of reaction (kJ/mol)
C=Cc1cocc1C(C)Br -> C=Cc1cocc1C=C + hydrogen bromide, Br: reverse of the addition of hydrogen bromide to the C=C bond | 71.2 | 26.7
ethylene, C=C + C=Cc1cocc1C -> C=Cc1cocc1C=C + methane, C: reverse of the exchange of groups with methane | -23.2 | -19.6
C=Cc1cocc1CCBr -> C=Cc1cocc1C=C + hydrogen bromide, Br: reverse of the addition of hydrogen bromide to the C=C bond | 67.5 | 22.2
C=Cc1cocc1C(C)Cl -> C=Cc1cocc1C=C + hydrogen chloride, Cl: reverse of the addition of hydrogen chloride to the C=C bond | 61.2 | 17.0
C=Cc1coc([N+](=O)[O-])c1C=C + water, O -> C=Cc1cocc1C=C + nitric acid, O[N+](=O)[O-]: reverse of the nitration of the aromatic ring with nitric acid | 107.1 | 101.2
C=Cc1cocc1CCO -> C=Cc1cocc1C=C + water, O: reverse of the addition of water to the C=C bond | 35.0 | -12.3
C=Cc1cocc1C1CC=CCC1 -> C=Cc1cocc1C=C + 1,3-butadiene, C=CC=C: reverse of the Diels-Alder reaction with 1,3-butadiene | 156.5 | 94.9
C=Cc1cocc1CCCl -> C=Cc1cocc1C=C + hydrogen chloride, Cl: reverse of the addition of hydrogen chloride to the C=C bond | 58.2 | 13.3